Calculated conformers (isolated molecules, atoms numbered as in the SMILES, hydrogens last, ±0.1 kcal/mol)

CC(=O)c1cccc(NC(=O)CC2CC2)c1:

conformer  shape                                                                                                 relative energy (kcal/mol)
1          C1-C2-C4-C5 -2°; C7-C8-N9-C10 2°; C8-N9-C10-O11 -1°; N9-C10-C12-C13 22°; C10-C12-C13-C14 -84°         0.00
2          C1-C2-C4-C5 -1°; C7-C8-N9-C10 -5°; C8-N9-C10-O11 3°; N9-C10-C12-C13 -161°; C10-C12-C13-C14 87°        1.54
3          C1-C2-C4-C5 -179°; C7-C8-N9-C10 179°; C8-N9-C10-O11 0°; N9-C10-C12-C13 112°; C10-C12-C13-C14 -85°     1.61
4          C1-C2-C4-C5 -179°; C7-C8-N9-C10 -171°; C8-N9-C10-O11 -4°; N9-C10-C12-C13 152°; C10-C12-C13-C14 -157°  1.75
5          C1-C2-C4-C5 180°; C7-C8-N9-C10 174°; C8-N9-C10-O11 3°; N9-C10-C12-C13 98°; C10-C12-C13-C14 42°        2.00

CC(=O)c1cccc(NC(=O)CC=O)c1:

conformer  shape                                                                                                                            relative energy (kcal/mol)
1          C1-C2-C4-C5 180°; C7-C8-N9-C10 -180°; C8-N9-C10-O11 0°; N9-C10-C12-C13 -1°; C10-C12-C13-O14 1°; hydrogen bond N9-H···O14 1.89 Å  0.00
2          C1-C2-C4-C5 1°; C7-C8-N9-C10 0°; C8-N9-C10-O11 0°; N9-C10-C12-C13 0°; C10-C12-C13-O14 0°; hydrogen bond N9-H···O14 1.89 Å        0.21
3          C1-C2-C4-C5 179°; C7-C8-N9-C10 2°; C8-N9-C10-O11 0°; N9-C10-C12-C13 -3°; C10-C12-C13-O14 1°; hydrogen bond N9-H···O14 1.89 Å     0.64
4          C1-C2-C4-C5 2°; C7-C8-N9-C10 -177°; C8-N9-C10-O11 -1°; N9-C10-C12-C13 -4°; C10-C12-C13-O14 4°; hydrogen bond N9-H···O14 1.89 Å   1.45
5          C1-C2-C4-C5 0°; C7-C8-N9-C10 5°; C8-N9-C10-O11 -2°; N9-C10-C12-C13 125°; C10-C12-C13-O14 -138°                                   1.99

CC(=O)c1cccc(NC(=O)CN(C)C)c1:

conformer  shape                                                                                                                              relative energy (kcal/mol)
1          C1-C2-C4-C5 -1°; C7-C8-N9-C10 -2°; C8-N9-C10-O11 1°; N9-C10-C12-N13 25°; C10-C12-N13-C14 77°; hydrogen bond N9-H···N13 2.13 Å      0.00
2          C1-C2-C4-C5 -180°; C7-C8-N9-C10 178°; C8-N9-C10-O11 1°; N9-C10-C12-N13 25°; C10-C12-N13-C14 77°; hydrogen bond N9-H···N13 2.13 Å   0.08
3          C1-C2-C4-C5 -178°; C7-C8-N9-C10 0°; C8-N9-C10-O11 2°; N9-C10-C12-N13 24°; C10-C12-N13-C14 -160°; hydrogen bond N9-H···N13 2.13 Å   0.87
4          C1-C2-C4-C5 0°; C7-C8-N9-C10 -179°; C8-N9-C10-O11 -1°; N9-C10-C12-N13 -26°; C10-C12-N13-C14 -77°; hydrogen bond N9-H···N13 2.14 Å  1.73